Conformers (computed, isolated molecules, atoms numbered as in the SMILES, hydrogens last, from a machine-learned potential, ±0.4 kJ/mol):

CSCC(=O)Nc1cccc(S)c1

{"conformer": "1", "shape": "C1-S2-C3-C4 -67°; S2-C3-C4-O5 153°; C3-C4-N6-C7 -179°; C4-N6-C7-C8 -177°; C10-C11-S12-H23 180°", "relative_energy_kj_per_mol": 0.0}
{"conformer": "2", "shape": "C1-S2-C3-C4 -66°; S2-C3-C4-O5 151°; C3-C4-N6-C7 -179°; C4-N6-C7-C8 -179°; C10-C11-S12-H23 -3°", "relative_energy_kj_per_mol": 1.7}
{"conformer": "3", "shape": "C1-S2-C3-C4 -67°; S2-C3-C4-O5 154°; C3-C4-N6-C7 -179°; C4-N6-C7-C8 3°; C10-C11-S12-H23 0°", "relative_energy_kj_per_mol": 1.9}

C(#Cc1nnns1)CCO/C=N/[C@H]1CSc2ccccc21

{"conformer": "1", "shape": "C1-C8-C9-O10 68°; C8-C9-O10-C11 -109°; C9-O10-C11-N12 0°; C11-N12-C13-C14 132°", "relative_energy_kj_per_mol": 0.0}
{"conformer": "2", "shape": "C1-C8-C9-O10 74°; C8-C9-O10-C11 -103°; C9-O10-C11-N12 4°; C11-N12-C13-C14 143°", "relative_energy_kj_per_mol": 5.1}
{"conformer": "3", "shape": "C1-C8-C9-O10 -53°; C8-C9-O10-C11 -73°; C9-O10-C11-N12 -1°; C11-N12-C13-C14 129°", "relative_energy_kj_per_mol": 5.9}
{"conformer": "4", "shape": "C1-C8-C9-O10 -175°; C8-C9-O10-C11 -79°; C9-O10-C11-N12 -2°; C11-N12-C13-C14 -115°", "relative_energy_kj_per_mol": 7.6}
{"conformer": "5", "shape": "C1-C8-C9-O10 177°; C8-C9-O10-C11 79°; C9-O10-C11-N12 -2°; C11-N12-C13-C14 125°", "relative_energy_kj_per_mol": 8.3}

CC1(C)CS[C@H]2NC[C@H]21

{"conformer": "1", "shape": "differs in other angles", "relative_energy_kj_per_mol": 0.0}
{"conformer": "2", "shape": "differs in other angles", "relative_energy_kj_per_mol": 8.4}
{"conformer": "3", "shape": "differs in other angles", "relative_energy_kj_per_mol": 21.2}
{"conformer": "4", "shape": "differs in other angles", "relative_energy_kj_per_mol": 26.8}

C/N=C(/CB(O)O)CC(=O)O

{"conformer": "1", "shape": "N2-C3-C4-B5 -1°; C3-C4-B5-O6 -179°; C4-B5-O6-H17 -179°; C4-B5-O7-H18 0°; N2-C3-C8-C9 -87°; hydrogen bond O7-H···N2 1.83 Å", "relative_energy_kj_per_mol": 0.0}
{"conformer": "2", "shape": "N2-C3-C4-B5 12°; C3-C4-B5-O6 -11°; C4-B5-O6-H17 2°; C4-B5-O7-H18 -2°; N2-C3-C8-C9 -101°; hydrogen bond O6-H···N2 1.86 Å", "relative_energy_kj_per_mol": 12.6}
{"conformer": "3", "shape": "N2-C3-C4-B5 -116°; C3-C4-B5-O6 -81°; C4-B5-O6-H17 177°; C4-B5-O7-H18 -179°; N2-C3-C8-C9 64°", "relative_energy_kj_per_mol": 38.2}

C/N=C(\CB(O)O)CC(=O)O

{"conformer": "1", "shape": "N2-C3-C4-B5 -63°; C3-C4-B5-O6 135°; C4-B5-O6-H17 178°; C4-B5-O7-H18 -3°; N2-C3-C8-C9 114°; hydrogen bond O7-H···O10 1.86 Å", "relative_energy_kj_per_mol": 0.0}
{"conformer": "2", "shape": "N2-C3-C4-B5 -63°; C3-C4-B5-O6 -45°; C4-B5-O6-H17 -3°; C4-B5-O7-H18 -3°; N2-C3-C8-C9 112°; hydrogen bond O6-H···O10 1.86 Å", "relative_energy_kj_per_mol": 13.1}
{"conformer": "3", "shape": "N2-C3-C4-B5 89°; C3-C4-B5-O6 -171°; C4-B5-O6-H17 1°; C4-B5-O7-H18 0°; N2-C3-C8-C9 -39°", "relative_energy_kj_per_mol": 26.3}
{"conformer": "4", "shape": "N2-C3-C4-B5 92°; C3-C4-B5-O6 -126°; C4-B5-O6-H17 -179°; C4-B5-O7-H18 -179°; N2-C3-C8-C9 112°", "relative_energy_kj_per_mol": 31.6}

NC(=O)CSSCC(F)F

{"conformer": "1", "shape": "H11-N1-C2-O3 1°; N1-C2-C4-S5 -20°; C2-C4-S5-S6 -82°; C4-S5-S6-C7 83°; S5-S6-C7-C8 71°", "relative_energy_kj_per_mol": 0.0}
{"conformer": "2", "shape": "H11-N1-C2-O3 164°; N1-C2-C4-S5 48°; C2-C4-S5-S6 50°; C4-S5-S6-C7 91°; S5-S6-C7-C8 -78°", "relative_energy_kj_per_mol": 0.3}
{"conformer": "3", "shape": "H11-N1-C2-O3 -169°; N1-C2-C4-S5 -35°; C2-C4-S5-S6 -62°; C4-S5-S6-C7 -84°; S5-S6-C7-C8 -73°", "relative_energy_kj_per_mol": 0.9}
{"conformer": "4", "shape": "H11-N1-C2-O3 -162°; N1-C2-C4-S5 -107°; C2-C4-S5-S6 62°; C4-S5-S6-C7 -107°; S5-S6-C7-C8 78°", "relative_energy_kj_per_mol": 2.0}
{"conformer": "5", "shape": "H11-N1-C2-O3 -6°; N1-C2-C4-S5 -96°; C2-C4-S5-S6 -82°; C4-S5-S6-C7 88°; S5-S6-C7-C8 -125°", "relative_energy_kj_per_mol": 2.4}